**Calculated bond dissociation enthalpy by substituent (isolated molecules, 298.15 K, ±1.8 kJ/mol)**

substituent,molecule,product,bond dissociation enthalpy (kJ/mol)
acetamido,CC(=O)NCOC(=O)CN,CC(=O)NCOC(=O)[CH]N + [H],331
amino,NCOC(=O)CN,N[CH]C(=O)OCN + [H],331
methylsulfonyl,CS(=O)(=O)COC(=O)CN,CS(=O)(=O)COC(=O)[CH]N + [H],331
nitro,NCC(=O)OC[N+](=O)[O-],N[CH]C(=O)OC[N+](=O)[O-] + [H],333
bromo,NCC(=O)OCBr,N[CH]C(=O)OCBr + [H],333
chloro,NCC(=O)OCCl,N[CH]C(=O)OCCl + [H],333
fluoro,NCC(=O)OCF,N[CH]C(=O)OCF + [H],334
acetyl,CC(=O)COC(=O)CN,CC(=O)COC(=O)[CH]N + [H],334
trifluoromethyl,NCC(=O)OCC(F)(F)F,N[CH]C(=O)OCC(F)(F)F + [H],334
hydroxy,NCC(=O)OCO,N[CH]C(=O)OCO + [H],335
acetoxy,CC(=O)OCOC(=O)CN,CC(=O)OCOC(=O)[CH]N + [H],335
carbamoyl,NCC(=O)OCC(N)=O,N[CH]C(=O)OCC(N)=O + [H],335
mercapto,NCC(=O)OCS,N[CH]C(=O)OCS + [H],336
phenoxy,NCC(=O)OCOc1ccccc1,N[CH]C(=O)OCOc1ccccc1 + [H],336
formyl,NCC(=O)OCC=O,N[CH]C(=O)OCC=O + [H],336
carboxymethyl,NCC(=O)OCCC(=O)O,N[CH]C(=O)OCCC(=O)O + [H],337
methylsulfinyl,CS(=O)COC(=O)CN,CS(=O)COC(=O)[CH]N + [H],337
hydroxymethyl,NCC(=O)OCCO,N[CH]C(=O)OCCO + [H],338
methoxy,COCOC(=O)CN,COCOC(=O)[CH]N + [H],338
carboxy,NCC(=O)OCC(=O)O,N[CH]C(=O)OCC(=O)O + [H],338
benzyl,NCC(=O)OCCc1ccccc1,N[CH]C(=O)OCCc1ccccc1 + [H],338
ethynyl,C#CCOC(=O)CN,C#CCOC(=O)[CH]N + [H],338
vinyl,C=CCOC(=O)CN,C=CCOC(=O)[CH]N + [H],338
isopropyl,CC(C)COC(=O)CN,CC(C)COC(=O)[CH]N + [H],338
methoxycarbonyl,COC(=O)COC(=O)CN,COC(=O)COC(=O)[CH]N + [H],338
H,COC(=O)CN,COC(=O)[CH]N + [H],338
phenyl,NCC(=O)OCc1ccccc1,N[CH]C(=O)OCc1ccccc1 + [H],338
cyclopropyl,NCC(=O)OCC1CC1,N[CH]C(=O)OCC1CC1 + [H],339
tert-butyl,CC(C)(C)COC(=O)CN,CC(C)(C)COC(=O)[CH]N + [H],339
methyl,CCOC(=O)CN,CCOC(=O)[CH]N + [H],339
ethyl,CCCOC(=O)CN,CCCOC(=O)[CH]N + [H],339
dimethylamino,CN(C)COC(=O)CN,CN(C)COC(=O)[CH]N + [H],339
aminomethyl,NCCOC(=O)CN,N[CH]C(=O)OCCN + [H],339
methylthio,CSCOC(=O)CN,CSCOC(=O)[CH]N + [H],340
2-furyl,NCC(=O)OCc1ccco1,N[CH]C(=O)OCc1ccco1 + [H],341

substituent,molecule,product,bond dissociation enthalpy (kJ/mol)
tert-butyl,CC(C)(C)CNC(=O)c1cccc(C(F)(F)F)c1,CC(C)(C)CNC(=O)c1[c]c(C(F)(F)F)ccc1 + [H],468
chloro,O=C(NCCl)c1cccc(C(F)(F)F)c1,O=C(NCCl)c1[c]c(C(F)(F)F)ccc1 + [H],468
isopropyl,CC(C)CNC(=O)c1cccc(C(F)(F)F)c1,CC(C)CNC(=O)c1[c]c(C(F)(F)F)ccc1 + [H],468
bromo,O=C(NCBr)c1cccc(C(F)(F)F)c1,O=C(NCBr)c1[c]c(C(F)(F)F)ccc1 + [H],469
ethyl,CCCNC(=O)c1cccc(C(F)(F)F)c1,CCCNC(=O)c1[c]c(C(F)(F)F)ccc1 + [H],469
cyclopropyl,O=C(NCC1CC1)c1cccc(C(F)(F)F)c1,O=C(NCC1CC1)c1[c]c(C(F)(F)F)ccc1 + [H],469
dimethylamino,CN(C)CNC(=O)c1cccc(C(F)(F)F)c1,CN(C)CNC(=O)c1[c]c(C(F)(F)F)ccc1 + [H],469
fluoro,O=C(NCF)c1cccc(C(F)(F)F)c1,O=C(NCF)c1[c]c(C(F)(F)F)ccc1 + [H],469
methyl,CCNC(=O)c1cccc(C(F)(F)F)c1,CCNC(=O)c1[c]c(C(F)(F)F)ccc1 + [H],469
methoxy,COCNC(=O)c1cccc(C(F)(F)F)c1,COCNC(=O)c1[c]c(C(F)(F)F)ccc1 + [H],469
H,CNC(=O)c1cccc(C(F)(F)F)c1,CNC(=O)c1[c]c(C(F)(F)F)ccc1 + [H],469
hydroxymethyl,O=C(NCCO)c1cccc(C(F)(F)F)c1,O=C(NCCO)c1[c]c(C(F)(F)F)ccc1 + [H],469
amino,NCNC(=O)c1cccc(C(F)(F)F)c1,NCNC(=O)c1[c]c(C(F)(F)F)ccc1 + [H],469
methylthio,CSCNC(=O)c1cccc(C(F)(F)F)c1,CSCNC(=O)c1[c]c(C(F)(F)F)ccc1 + [H],469
vinyl,C=CCNC(=O)c1cccc(C(F)(F)F)c1,C=CCNC(=O)c1[c]c(C(F)(F)F)ccc1 + [H],469
trifluoromethyl,O=C(NCC(F)(F)F)c1cccc(C(F)(F)F)c1,O=C(NCC(F)(F)F)c1[c]c(C(F)(F)F)ccc1 + [H],469
carbamoyl,NC(=O)CNC(=O)c1cccc(C(F)(F)F)c1,NC(=O)CNC(=O)c1[c]c(C(F)(F)F)ccc1 + [H],470
ethynyl,C#CCNC(=O)c1cccc(C(F)(F)F)c1,C#CCNC(=O)c1[c]c(C(F)(F)F)ccc1 + [H],470
hydroxy,O=C(NCO)c1cccc(C(F)(F)F)c1,O=C(NCO)c1[c]c(C(F)(F)F)ccc1 + [H],470
cyano,N#CCNC(=O)c1cccc(C(F)(F)F)c1,N#CCNC(=O)c1[c]c(C(F)(F)F)ccc1 + [H],470
mercapto,O=C(NCS)c1cccc(C(F)(F)F)c1,O=C(NCS)c1[c]c(C(F)(F)F)ccc1 + [H],471
acetoxy,CC(=O)OCNC(=O)c1cccc(C(F)(F)F)c1,CC(=O)OCNC(=O)c1[c]c(C(F)(F)F)ccc1 + [H],471
methylsulfonyl,CS(=O)(=O)CNC(=O)c1cccc(C(F)(F)F)c1,CS(=O)(=O)CNC(=O)c1[c]c(C(F)(F)F)ccc1 + [H],471
aminomethyl,NCCNC(=O)c1cccc(C(F)(F)F)c1,NCCNC(=O)c1[c]c(C(F)(F)F)ccc1 + [H],471
nitro,O=C(NC[N+](=O)[O-])c1cccc(C(F)(F)F)c1,O=C(NC[N+](=O)[O-])c1[c]c(C(F)(F)F)ccc1 + [H],471
formyl,O=CCNC(=O)c1cccc(C(F)(F)F)c1,O=CCNC(=O)c1[c]c(C(F)(F)F)ccc1 + [H],471
carboxy,O=C(O)CNC(=O)c1cccc(C(F)(F)F)c1,O=C(O)CNC(=O)c1[c]c(C(F)(F)F)ccc1 + [H],471
methoxycarbonyl,COC(=O)CNC(=O)c1cccc(C(F)(F)F)c1,COC(=O)CNC(=O)c1[c]c(C(F)(F)F)ccc1 + [H],471
acetyl,CC(=O)CNC(=O)c1cccc(C(F)(F)F)c1,CC(=O)CNC(=O)c1[c]c(C(F)(F)F)ccc1 + [H],471
acetamido,CC(=O)NCNC(=O)c1cccc(C(F)(F)F)c1,CC(=O)NCNC(=O)c1[c]c(C(F)(F)F)ccc1 + [H],472

substituent,molecule,product,bond dissociation enthalpy (kJ/mol)
H,CC(C#N)C(=O)O,CC([C]=O)C#N + [OH],459
4-methoxyphenyl,COc1ccc(CC(C#N)C(=O)O)cc1,COc1ccc(CC([C]=O)C#N)cc1 + [OH],459
2-hydroxyethyl,N#CC(CCCO)C(=O)O,N#CC([C]=O)CCCO + [OH],460
cyanomethyl,N#CCCC(C#N)C(=O)O,N#CCCC([C]=O)C#N + [OH],461
4-cyanophenyl,N#Cc1ccc(CC(C#N)C(=O)O)cc1,N#Cc1ccc(CC([C]=O)C#N)cc1 + [OH],461
acetamido,CC(=O)NCC(C#N)C(=O)O,CC(=O)NCC([C]=O)C#N + [OH],461
dihydroxyboryl,N#CC(CB(O)O)C(=O)O,N#CC([C]=O)CB(O)O + [OH],464